Conformers of CS[C@H]1C[C@@H](Cl)CSc2cccc(C(C)C)c21, computed (isolated molecules, atoms numbered as in the SMILES, hydrogens last, ±0.1 kcal/mol)

conformer	shape	relative energy (kcal/mol)
1	C1-S2-C3-C4 169°; C12-C13-C14-C15 -66°	0.00
2	C1-S2-C3-C4 78°; C12-C13-C14-C15 -65°	0.11
3	C1-S2-C3-C4 69°; C12-C13-C14-C15 -85°	0.46
4	C1-S2-C3-C4 69°; C12-C13-C14-C15 -67°	0.58
5	C1-S2-C3-C4 -78°; C12-C13-C14-C15 56°	0.95